**Computed conformers (gas phase, atoms numbered as in the SMILES, hydrogens last, ±0.1 kcal/mol)**

CS(=O)(=O)[C@H]1CCO[C@@H](C(=O)Nc2cc(Cl)c[nH]2)CC[C@@H]1C=O

conformer: shape | energy above the lowest (kcal/mol)
1: C1-S2-C5-C6 139°; O8-C9-C10-O11 -179°; C9-C10-N12-C13 175°; C10-N12-C13-C14 -172°; C20-C21-C22-O23 -122°; hydrogen bond N12-H···O4 2.23 Å; hydrogen bond N18-H···O11 2.04 Å | 0.00
2: C1-S2-C5-C6 65°; O8-C9-C10-O11 -179°; C9-C10-N12-C13 179°; C10-N12-C13-C14 -180°; C20-C21-C22-O23 -135°; hydrogen bond N12-H···O8 2.06 Å; hydrogen bond N18-H···O11 2.03 Å | 4.91
3: C1-S2-C5-C6 123°; O8-C9-C10-O11 -179°; C9-C10-N12-C13 178°; C10-N12-C13-C14 -3°; C20-C21-C22-O23 -108°; hydrogen bond N12-H···O8 2.04 Å | 5.20
4: C1-S2-C5-C6 -75°; O8-C9-C10-O11 169°; C9-C10-N12-C13 -179°; C10-N12-C13-C14 -180°; C20-C21-C22-O23 -73°; hydrogen bond N18-H···O11 2.03 Å | 5.45
5: C1-S2-C5-C6 81°; O8-C9-C10-O11 -178°; C9-C10-N12-C13 180°; C10-N12-C13-C14 -180°; C20-C21-C22-O23 -82°; hydrogen bond N18-H···O11 2.02 Å | 6.55

CN(C)[C@@H]1C=C[C@H](F)C=C1

1: C1-N2-C4-C5 -164° | 0.00
2: C1-N2-C4-C5 -178° | 4.14

C=CN1CCC(C(F)(F)F)CC1

1: C1-C2-N3-C4 7°; C5-C6-C7-F8 179° | 0.00
2: C1-C2-N3-C4 -11°; C5-C6-C7-F8 -62° | 1.04
3: C1-C2-N3-C4 142°; C5-C6-C7-F8 57° | 2.35
4: C1-C2-N3-C4 12°; C5-C6-C7-F8 -64° | 3.15
5: C1-C2-N3-C4 -158°; C5-C6-C7-F8 -58° | 5.06

NCCCCCOS(=O)(=O)O

1: H12-N1-C2-C3 -148°; N1-C2-C3-C4 70°; C2-C3-C4-C5 -138°; C3-C4-C5-C6 148°; C4-C5-C6-O7 -47°; hydrogen bond O11-H···N1 1.68 Å | 0.00
2: H12-N1-C2-C3 -64°; N1-C2-C3-C4 179°; C2-C3-C4-C5 175°; C3-C4-C5-C6 57°; C4-C5-C6-O7 60° | 5.94
3: H12-N1-C2-C3 -64°; N1-C2-C3-C4 -54°; C2-C3-C4-C5 -55°; C3-C4-C5-C6 -56°; C4-C5-C6-O7 -62° | 6.16
4: H12-N1-C2-C3 -72°; N1-C2-C3-C4 64°; C2-C3-C4-C5 178°; C3-C4-C5-C6 -179°; C4-C5-C6-O7 -65° | 6.31
5: H12-N1-C2-C3 -66°; N1-C2-C3-C4 179°; C2-C3-C4-C5 179°; C3-C4-C5-C6 178°; C4-C5-C6-O7 179° | 6.37

C=C[C@H](OC/C=C/SC)C(N)=O

1: C1-C2-C3-O4 4°; C2-C3-O4-C5 86°; C3-O4-C5-C6 71°; O4-C5-C6-C7 -124°; C6-C7-S8-C9 -155° | 0.00
2: C1-C2-C3-O4 5°; C2-C3-O4-C5 85°; C3-O4-C5-C6 -173°; O4-C5-C6-C7 -122°; C6-C7-S8-C9 -153° | 0.66
3: C1-C2-C3-O4 7°; C2-C3-O4-C5 84°; C3-O4-C5-C6 -177°; O4-C5-C6-C7 117°; C6-C7-S8-C9 -171° | 0.85
4: C1-C2-C3-O4 -121°; C2-C3-O4-C5 79°; C3-O4-C5-C6 79°; O4-C5-C6-C7 9°; C6-C7-S8-C9 149° | 1.06
5: C1-C2-C3-O4 -127°; C2-C3-O4-C5 71°; C3-O4-C5-C6 -178°; O4-C5-C6-C7 -122°; C6-C7-S8-C9 -152° | 1.25

O=C(O)CC#CCc1ccc(F)cc1

1: O1-C2-O3-H15 0°; O1-C2-C4-C5 5°; C6-C7-C8-C9 10° | 0.00
2: O1-C2-O3-H15 0°; O1-C2-C4-C5 1°; C6-C7-C8-C9 -96° | 1.61
3: O1-C2-O3-H15 0°; O1-C2-C4-C5 0°; C6-C7-C8-C9 -88° | 1.67
4: O1-C2-O3-H15 0°; O1-C2-C4-C5 4°; C6-C7-C8-C9 101° | 1.72